**Bond dissociation enthalpies of CC(=O)NCCCl (computed, gas phase, 298.15 K, ±0.4 kcal/mol)**

bond: radicals formed; bond dissociation enthalpy (kcal/mol)
- C-C: methyl radical ([CH3]) + O=[C]NCCCl; 89.2
- C-N: acetyl radical (C[C]=O) + [NH]CCCl; 97.4
- C-N: CC([NH])=O + [CH2]CCl; 96.3
- C-C: [CH2]NC(C)=O + [CH2]Cl; 83.4
- C-Cl: [CH2]CNC(C)=O + chlorine atom ([Cl]); 86.4
- C-H: [CH2]C(=O)NCCCl + hydrogen atom ([H]); 98.5
- N-H: CC(=O)[N]CCCl + hydrogen atom ([H]); 109.5
- C-H: CC(=O)N[CH]CCl + hydrogen atom ([H]); 92.7
- C-H: CC(=O)NC[CH]Cl + hydrogen atom ([H]); 99.2